Bonds broken and formed (calculated, isolated molecules, 298.15 K, bond dissociation enthalpies in kcal/mol, from a machine-learned potential, ±0.4 kcal/mol)

CC(=O)C1CO1 + Br → CC(=O)C1OC1Br + [H][H]
Broken: C-H in CC(=O)C1CO1 103.8, Br-H in Br 87.2
Formed: C-Br in CC(=O)C1OC1Br 73.0, H-H in [H][H] 104.1
ΔH = 191.0 - 177.1 = 13.9 kcal/mol

CC(C)(C)C1CO1 + BrBr → CC(C)(C)Br + BrC1CO1
Broken: C-C in CC(C)(C)C1CO1 93.6, Br-Br in BrBr 46.0
Formed: C-Br in CC(C)(C)Br 71.1, C-Br in BrC1CO1 74.2
ΔH = 139.6 - 145.3 = -5.7 kcal/mol

CC1CO1 + OO → OCC1CO1 + O
Broken: C-H in CC1CO1 99.7, O-O in OO 50.1
Formed: C-O in OCC1CO1 93.0, H-O in O 118.6
ΔH = 149.8 - 211.6 = -61.8 kcal/mol

CP(C)C1CO1 + [H][H] → C1CO1 + CPC
Broken: C-P in CP(C)C1CO1 77.4, H-H in [H][H] 104.1
Formed: C-H in C1CO1 103.9, P-H in CPC 80.1
ΔH = 181.5 - 184.0 = -2.5 kcal/mol